# Geometry, computed (gas phase, Å, at the energy minimum)

15
C7H5NOS
C -0.528 0.195 -0.916
C 0.404 0.443 -1.966
S -1.511 -0.402 1.604
H 1.758 -0.653 3.094
C -0.390 -0.659 2.870
C -0.247 -0.114 0.474
H -0.743 -0.891 3.860
H -0.185 0.913 -4.065
O -1.682 0.585 -2.699
H 1.477 0.446 -1.923
H 1.912 -0.071 0.534
C 0.903 -0.530 2.448
C -0.387 0.676 -3.036
N -1.766 0.278 -1.347
C 0.985 -0.216 1.067
SMILES: c1csc(-c2ccon2)c1

25
C9H12O3S
H -0.752 0.102 -4.572
H 0.444 -2.913 -1.271
H -0.196 1.777 -4.488
H 1.402 0.523 3.616
H 0.741 2.147 3.966
C 0.120 -2.570 0.829
C -0.370 -0.314 1.425
H 0.974 0.453 -4.432
O -1.367 0.265 3.755
H -0.470 1.129 -0.148
C -0.181 -1.630 1.814
H 1.448 1.804 2.359
H -1.135 1.048 -2.296
O 0.105 -0.599 -2.199
H -0.288 -1.910 2.852
O -1.311 2.037 2.005
C 0.898 1.391 3.200
C 0.218 -2.192 -0.498
C -0.138 0.741 -2.619
H 0.594 1.406 -2.154
S -0.713 0.907 2.654
C -0.020 0.768 -4.121
C -0.282 0.095 0.095
H 0.270 -3.605 1.102
C 0.009 -0.861 -0.874
SMILES: CCOc1cccc(S(C)(=O)=O)c1

18
C5H12S
H 0.683 -2.668 0.528
C 0.432 -0.210 1.738
H 0.839 -2.101 -1.137
H 0.539 0.257 -1.699
C -1.868 1.658 -1.039
C 0.214 -0.566 0.275
H 2.059 -1.670 0.064
H -2.351 0.958 -0.362
H -2.464 2.566 -1.087
C 0.990 -1.827 -0.092
H -0.120 0.685 2.017
S -0.233 2.137 -0.455
C 0.637 0.567 -0.656
H 1.689 0.805 -0.486
H 0.118 -1.029 2.385
H -0.851 -0.763 0.116
H -1.805 1.225 -2.036
H 1.492 -0.024 1.925
SMILES: CSCC(C)C